# Calculated conformers (isolated molecules, atoms numbered as in the SMILES, hydrogens last, from a machine-learned potential, ±0.1 kcal/mol)

## C[C@H](c1nocc1/C(F)=N/O)[C@H]1CCc2ncccc2[C@@H](O)CC1

conformer: shape | ΔE (kcal/mol)
1: C1-C2-C3-N4 -49°; C6-C7-C8-F9 -3°; C8-N10-O11-H30 -180°; C1-C2-C12-C13 60°; C20-C21-O22-H40 -63° | 0.00
2: C1-C2-C3-N4 -43°; C6-C7-C8-F9 6°; C8-N10-O11-H30 -177°; C1-C2-C12-C13 160°; C20-C21-O22-H40 -60° | 5.22
3: C1-C2-C3-N4 116°; C6-C7-C8-F9 1°; C8-N10-O11-H30 180°; C1-C2-C12-C13 -176°; C20-C21-O22-H40 58° | 6.35
4: C1-C2-C3-N4 -106°; C6-C7-C8-F9 1°; C8-N10-O11-H30 179°; C1-C2-C12-C13 -80°; C20-C21-O22-H40 -178° | 6.72
5: C1-C2-C3-N4 -98°; C6-C7-C8-F9 -3°; C8-N10-O11-H30 0°; C1-C2-C12-C13 -176°; C20-C21-O22-H40 -66° | 6.76

## C[C@H](c1nocc1/C(F)=N/O)[C@@H]1CCc2ncccc2[C@H](O)CC1

1: C1-C2-C3-N4 -99°; C6-C7-C8-F9 -2°; C8-N10-O11-H30 180°; C1-C2-C12-C13 -51°; C20-C21-O22-H40 53° | 0.00
2: C1-C2-C3-N4 -32°; C6-C7-C8-F9 147°; C8-N10-O11-H30 178°; C1-C2-C12-C13 -167°; C20-C21-O22-H40 52° | 2.10
3: C1-C2-C3-N4 -99°; C6-C7-C8-F9 -2°; C8-N10-O11-H30 0°; C1-C2-C12-C13 -52°; C20-C21-O22-H40 177° | 3.30
4: C1-C2-C3-N4 -96°; C6-C7-C8-F9 161°; C8-N10-O11-H30 179°; C1-C2-C12-C13 -171°; C20-C21-O22-H40 180° | 4.66
5: C1-C2-C3-N4 -103°; C6-C7-C8-F9 -176°; C8-N10-O11-H30 180°; C1-C2-C12-C13 -170°; C20-C21-O22-H40 180° | 4.70

## C[C@H](c1nocc1/C(F)=N/O)[C@@H]1CCc2ncccc2[C@@H](O)CC1

1: C1-C2-C3-N4 -15°; C6-C7-C8-F9 -5°; C8-N10-O11-H30 -179°; C1-C2-C12-C13 58°; C20-C21-O22-H40 179° | 0.00
2: C1-C2-C3-N4 -42°; C6-C7-C8-F9 -4°; C8-N10-O11-H30 -178°; C1-C2-C12-C13 -168°; C20-C21-O22-H40 175° | 1.25
3: C1-C2-C3-N4 -100°; C6-C7-C8-F9 -1°; C8-N10-O11-H30 180°; C1-C2-C12-C13 -52°; C20-C21-O22-H40 94° | 1.46
4: C1-C2-C3-N4 -100°; C6-C7-C8-F9 -2°; C8-N10-O11-H30 -180°; C1-C2-C12-C13 -170°; C20-C21-O22-H40 96° | 2.92
5: C1-C2-C3-N4 -9°; C6-C7-C8-F9 151°; C8-N10-O11-H30 1°; C1-C2-C12-C13 60°; C20-C21-O22-H40 92° | 4.59

## C[C@H](c1nocc1/C(F)=N\O)[C@H]1CCc2ncccc2[C@H](O)CC1

1: C1-C2-C3-N4 -46°; C6-C7-C8-F9 177°; C8-N10-O11-H30 -179°; C1-C2-C12-C13 173°; C20-C21-O22-H40 176° | 0.00
2: C1-C2-C3-N4 -66°; C6-C7-C8-F9 -43°; C8-N10-O11-H30 -178°; C1-C2-C12-C13 178°; C20-C21-O22-H40 69° | 1.48

## CN(C)COC(=O)OCc1ccc(Cl)cc1

1: C1-N2-C4-O5 69°; N2-C4-O5-C6 -97°; C4-O5-C6-O7 -6°; O5-C6-O8-C9 -174°; C6-O8-C9-C10 81° | 0.00
2: C1-N2-C4-O5 68°; N2-C4-O5-C6 -97°; C4-O5-C6-O7 -7°; O5-C6-O8-C9 -173°; C6-O8-C9-C10 80° | 0.01
3: C1-N2-C4-O5 70°; N2-C4-O5-C6 -99°; C4-O5-C6-O7 -1°; O5-C6-O8-C9 176°; C6-O8-C9-C10 -79° | 0.51
4: C1-N2-C4-O5 65°; N2-C4-O5-C6 -178°; C4-O5-C6-O7 0°; O5-C6-O8-C9 -176°; C6-O8-C9-C10 81° | 0.75
5: C1-N2-C4-O5 -65°; N2-C4-O5-C6 180°; C4-O5-C6-O7 0°; O5-C6-O8-C9 -180°; C6-O8-C9-C10 -180° | 1.77

## CS(=O)(=O)c1ccc(C=O)[nH]1

1: C1-S2-C5-C6 -83°; C7-C8-C9-O10 -180° | 0.00
2: C1-S2-C5-C6 -79°; C7-C8-C9-O10 1° | 2.85